Isomers of C11H16N2O, calculated (gas phase, 298.15 K, ±0.01 eV)

| isomer | enthalpy above the lowest of these (eV) |
| --- | --- |
| N#C[C@H]1CCC[C@H]2CC[C@H](/C=N/O)[C@@H]21 | 0.000 |
| N#C[C@H]1CCC[C@H]2CC[C@@H](/C=N\O)[C@@H]21 | 0.002 |
| N#C[C@H]1CCC[C@H]2CC[C@@H](/C=N\O)[C@H]21 | 0.037 |
| N#C[C@H]1CCC[C@H]2CC[C@H](/C=N\O)[C@@H]21 | 0.054 |